A distorted molecule: computed positions (Å), displacements from the relaxed shape (Å), forces (eV/Å, ±0.009) and work on the way back, half of force times distance (eV); atoms in the order of the SMILES, hydrogens last

C=CCC[C@H](O)CN

atom,x (Å),y (Å),z (Å),dx (Å),dy (Å),dz (Å),Fx (eV/Å),Fy (eV/Å),Fz (eV/Å),work (eV)
C1,1.272,-3.147,-0.443,0.013,0.038,-0.004,-5.403,-2.004,3.525,0.080
C2,1.227,-1.931,0.046,0.017,0.021,-0.020,-0.534,0.060,0.838,0.012
C3,0.236,-1.506,1.075,0.038,-0.018,0.010,-0.379,1.340,-0.394,0.021
C4,-0.767,-0.431,0.513,0.012,0.024,0.015,-0.176,-2.266,-1.453,0.039
C5,-0.065,0.787,-0.072,0.036,-0.010,-0.053,-4.864,1.664,4.509,0.215
O6,0.653,1.342,0.985,-0.055,0.011,-0.028,0.883,-1.136,1.062,0.045
C7,-1.141,1.882,-0.469,-0.038,0.037,0.002,5.597,-2.034,-0.619,0.145
N8,-0.346,2.998,-0.834,0.027,-0.065,-0.004,-0.429,4.087,-1.756,0.135
H9,0.458,-4.010,-0.119,-0.090,-0.067,0.013,2.180,2.403,-0.762,0.184
H10,1.921,-3.410,-1.119,-0.087,0.062,0.042,3.443,-1.511,-3.537,0.271
H11,1.977,-1.243,-0.282,0.032,-0.020,-0.024,0.276,0.564,-0.083,0.000
H12,0.760,-1.045,1.904,0.051,-0.004,-0.014,0.086,0.035,0.269,0.000
H13,-0.334,-2.349,1.444,0.033,-0.001,0.015,-0.009,-0.225,-0.002,0.000
H14,-1.325,-0.989,-0.340,0.027,-0.087,-0.022,0.644,1.049,1.233,0.051
H15,-1.499,-0.211,1.301,-0.014,-0.046,0.021,0.252,0.372,-0.291,0.013
H16,0.504,0.542,-0.842,-0.026,0.005,0.038,2.627,-1.030,-3.624,0.106
H17,0.858,2.237,0.782,-0.006,-0.011,0.026,0.150,1.172,-0.534,0.014
H18,-1.632,1.479,-1.230,0.087,0.037,0.051,-2.743,-1.519,-3.276,0.231
H19,-1.711,2.036,0.332,0.046,-0.045,-0.037,-2.216,0.912,3.122,0.129
H20,0.106,2.930,-1.798,0.061,-0.041,-0.052,-1.082,-0.130,1.806,0.077
H21,-0.988,3.872,-0.882,-0.001,0.009,-0.018,1.694,-1.803,-0.032,0.009

Sum of the work: 1.777 eV. Energy above the relaxed shape: 1.753 eV